## Geometry (calculated, isolated molecules, Å, at the energy minimum)

26
C10H12O4
H 2.5530 -1.9727 -0.3208
H 0.1673 -2.5031 -0.7213
C -2.0205 -1.1225 0.0971
C -0.5720 -0.8091 0.3770
C -0.1997 0.3081 1.1108
O -2.5391 0.7778 -3.1290
H 3.5244 2.0329 1.2867
C 2.1310 -0.2159 0.8204
H 1.3945 1.4868 1.9212
H -0.9646 0.9599 1.5123
O 3.4649 -0.0199 0.9843
C 1.1426 0.6131 1.3407
H 3.4669 1.0428 2.7665
C -2.3847 -0.7968 -1.3281
H -1.1435 0.9548 -1.6932
C 3.8581 1.1027 1.7496
H 4.9421 1.0807 1.7771
H -3.0555 -0.0095 -3.3527
C -2.1863 0.6485 -1.8004
H -2.2411 -2.1758 0.2602
H -3.0320 2.3015 -1.2927
C 0.4359 -1.6284 -0.1424
C 1.7708 -1.3408 0.0741
O -3.0061 1.4100 -0.9366
O -2.8452 -1.6040 -2.1036
H -2.6613 -0.5211 0.7427
SMILES: COc1ccc(CC(=O)C(O)O)cc1